Calculated vibrations of CCO[C@H]1NCCCCC[C@H]1F, C9H18FNO (gas phase, harmonic)

Vibrational wavenumbers, cm⁻¹: 55, 93, 100, 126, 164, 195, 227, 239, 258, 282, 296, 302, 337, 400, 465, 494, 550, 603, 686, 740, 748, 806, 829, 838, 873, 900, 922, 949, 992, 1017, 1037, 1048, 1078, 1109, 1127, 1144, 1156, 1159, 1190, 1205, 1234, 1260, 1277, 1313, 1316, 1321, 1346, 1366, 1382, 1386, 1397, 1405, 1407, 1415, 1420, 1428, 1447, 1476, 1485, 1492, 1496, 1498, 1507, 1509, 1530, 1533, 2966, 2978, 3021, 3031, 3037, 3039, 3044, 3047, 3049, 3056, 3062, 3081, 3081, 3090, 3129, 3134, 3136, 3571
Zero-point energy: 7.373 eV
Entropy at 298.15 K (vibrations below 60 cm^-1 counted as 60): 456.0 J/(mol K)
Rotational constants (GHz): 1.725, 0.586, 0.503